Bond dissociation enthalpy by substituent, computed (isolated molecules, 298.15 K, machine-learned potential, ±2 kJ/mol):

substituent: molecule; product; bond dissociation enthalpy (kJ/mol)
4-(trifluoromethyl)phenyl: O=C(NCF)Nc1ccc(C(F)(F)F)cc1; O=[C]Nc1ccc(C(F)(F)F)cc1 + [NH]CF; 393
ethyl: CCNC(=O)NCF; CCN[C]=O + [NH]CF; 394
allyl: C=CCNC(=O)NCF; C=CCN[C]=O + [NH]CF; 394
benzyl: O=C(NCF)NCc1ccccc1; O=[C]NCc1ccccc1 + [NH]CF; 394
H: NC(=O)NCF; N[C]=O + [NH]CF; 394
propargyl: C#CCNC(=O)NCF; C#CCN[C]=O + [NH]CF; 394
carboxymethyl: O=C(O)CNC(=O)NCF; O=[C]NCC(=O)O + [NH]CF; 397
fluoromethyl: O=C(NCF)NCF; O=[C]NCF + [NH]CF; 399
hydroxymethyl: O=C(NCO)NCF; O=[C]NCO + [NH]CF; 403